# Isomers, computed (isolated molecules, 298.15 K, ±1.1 kJ/mol)

## C9H16N4O6S4

isomer	relative enthalpy (kJ/mol)
CO[C@H]1C[C@H](CS(N)(=O)=O)[C@@](S)(NS(=O)(=O)c2nncs2)[C@@H]1O	0.0
CO[C@H]1C[C@@H](CS(N)(=O)=O)[C@](S)(NS(=O)(=O)c2nncs2)[C@@H]1O	14.9
CO[C@H]1C[C@@H](CS(N)(=O)=O)[C@](S)(NS(=O)(=O)c2nncs2)[C@H]1O	19.4
CO[C@H]1C[C@H](CS(N)(=O)=O)[C@](S)(NS(=O)(=O)c2nncs2)[C@H]1O	34.6

## C7H8O4

isomer	relative enthalpy (kJ/mol)
O=CCC(=O)/C=C(\O)[C@H]1CO1	0.0
O=CCC(=O)/C=C(/O)[C@H]1CO1	25.2